Conformers, computed (isolated molecules, atoms numbered as in the SMILES, hydrogens last, from a machine-learned potential, ±0.4 kJ/mol)

CC(=O)[C@@H]1NC(=O)[C@@H]1CO

conformer  shape                                                                                    relative energy (kJ/mol)
1          C1-C2-C4-N5 169°; C6-C8-C9-O10 -50°; C8-C9-O10-H19 71°                                   0.0
2          C1-C2-C4-N5 -9°; C6-C8-C9-O10 -43°; C8-C9-O10-H19 74°                                    1.5
3          C1-C2-C4-N5 -20°; C6-C8-C9-O10 179°; C8-C9-O10-H19 65°; hydrogen bond O10-H···O3 2.02 Å  3.4
4          C1-C2-C4-N5 -163°; C6-C8-C9-O10 -171°; C8-C9-O10-H19 -178°                               4.0
5          C1-C2-C4-N5 -10°; C6-C8-C9-O10 -48°; C8-C9-O10-H19 -172°                                 4.4

C#CC1Cc2nccnc2C1

conformer  shape                    relative energy (kJ/mol)
1          differs in other angles  0.0
2          differs in other angles  2.2

CS/C=C/C=N\C#N

conformer  shape                                 relative energy (kJ/mol)
1          C1-S2-C3-C4 -179°; C3-C4-C5-N6 -180°  0.0
2          C1-S2-C3-C4 -179°; C3-C4-C5-N6 -1°    6.2